# Calculated bonds broken and formed (gas phase, 298.15 K, bond dissociation enthalpies in kcal/mol, ±0.5 kcal/mol)

CC(C=NO)OC1CC1 + S (hydrogen sulfide) → CC(S)C=NO + OC1CC1 (hydroxycyclopropane); broken C-O in CC(C=NO)OC1CC1 59.3, S-H in S (hydrogen sulfide) 90.9; formed C-S in CC(S)C=NO 58.9, O-H in OC1CC1 (hydroxycyclopropane) 92.8; ΔH 150.2 - 151.7 = -1.5 kcal/mol

CC(CF)c1nnns1 + S (hydrogen sulfide) → FCS + CCc1nnns1; broken C-C in CC(CF)c1nnns1 79.5, S-H in S (hydrogen sulfide) 90.9; formed C-S in FCS 75.8, C-H in CCc1nnns1 88.2; ΔH 170.4 - 164.0 = 6.4 kcal/mol